A relaxed molecule: computed positions (Å); atoms in no particular order

Positions:
H1 -1.701 2.437 2.955
H2 -2.148 2.634 0.453
C3 -1.280 0.759 -1.171
C4 0.935 -1.834 -0.472
C5 -0.718 -0.482 -1.835
C6 -2.320 1.698 2.442
H7 3.807 0.588 -1.369
C8 0.671 -0.752 -1.310
H9 0.138 -2.519 -0.215
C10 2.210 -2.051 0.038
N11 -1.949 -0.645 3.546
H12 -1.390 -0.311 0.769
C13 -1.560 0.644 0.287
H14 -0.708 -0.310 -2.910
O15 -1.455 1.790 -1.785
C16 -2.002 1.695 0.975
C17 2.992 -0.079 -1.130
H18 2.426 -2.886 0.687
H19 -3.356 2.001 2.599
F20 4.449 -1.366 0.184
H21 -1.365 -1.332 -1.616
H22 1.515 0.971 -2.271
C23 1.712 0.123 -1.628
C24 3.214 -1.166 -0.303
C25 -2.115 0.398 3.077

Bonds of each atom but hydrogen, with their lengths:
C3: C5 1.516, C13 1.489, O15 1.213
C4: C8 1.394, H9 1.082, C10 1.390
C5: C3 1.516, C8 1.509, H14 1.089, H21 1.090
C6: H1 1.092, C16 1.501, H19 1.091, C25 1.461
C8: C4 1.394, C5 1.509, C23 1.397
C10: C4 1.390, H18 1.079, C24 1.381
N11: C25 1.156
C13: C3 1.489, H12 1.083, C16 1.332
O15: C3 1.213
C16: H2 1.084, C6 1.501, C13 1.332
C17: H7 1.080, C23 1.388, C24 1.384
F20: C24 1.343
C23: C8 1.397, C17 1.388, H22 1.082
C24: C10 1.381, C17 1.384, F20 1.343
C25: C6 1.461, N11 1.156

Double bonds: C3=O15, C13=C16
Triple bond: N11#C25
Aromatic bonds: C4:C8, C4:C10, C8:C23, C10:C24, C17:C23, C17:C24

SMILES: N#CC/C=C/C(=O)Cc1ccc(F)cc1

Atoms in the order of the SMILES: N11, C25, C6, C16, C13, C3, O15, C5, C8, C23, C17, C24, F20, C10, C4